Reaction enthalpies from bond strengths (computed, gas phase, 298.15 K, bond dissociation enthalpies in kcal/mol, ±0.6 kcal/mol)

O=C(O)C1C=CC2=CC=CC21 + BrBr -> BrC1C=CC2=CC=CC21 + O=C(O)Br: ΔH -1.8 kcal/mol
  broken: C-C in O=C(O)C1C=CC2=CC=CC21 72.6, Br-Br in BrBr 46.0
  formed: C-Br in BrC1C=CC2=CC=CC21 51.6, C-Br in O=C(O)Br 68.8